# Calculated conformers (isolated molecules, atoms numbered as in the SMILES, hydrogens last, ±0.1 kcal/mol)

## O=CCSSCBr

| conformer | shape | relative energy (kcal/mol) |
| --- | --- | --- |
| 1 | O1-C2-C3-S4 132°; C2-C3-S4-S5 -60°; C3-S4-S5-C6 -92°; S4-S5-C6-Br7 75° | 0.00 |
| 2 | O1-C2-C3-S4 110°; C2-C3-S4-S5 -74°; C3-S4-S5-C6 88°; S4-S5-C6-Br7 63° | 0.18 |
| 3 | O1-C2-C3-S4 126°; C2-C3-S4-S5 76°; C3-S4-S5-C6 93°; S4-S5-C6-Br7 -75° | 0.33 |
| 4 | O1-C2-C3-S4 122°; C2-C3-S4-S5 -59°; C3-S4-S5-C6 -81°; S4-S5-C6-Br7 -68° | 0.65 |
| 5 | O1-C2-C3-S4 110°; C2-C3-S4-S5 -74°; C3-S4-S5-C6 90°; S4-S5-C6-Br7 172° | 0.81 |

12
O=CCSSCBr conformer 1, 0.00 kcal/mol
O 2.579 0.332 -1.030
C 1.619 -0.250 -1.464
C 0.742 -1.140 -0.623
S -1.013 -0.750 -0.876
S -1.143 1.195 -0.301
C -1.576 1.069 1.430
Br -0.116 0.558 2.612
H 1.317 -0.157 -2.522
H 1.018 -1.078 0.425
H 0.835 -2.170 -0.976
H -2.361 0.335 1.577
H -1.900 2.056 1.746

12
O=CCSSCBr conformer 2, 0.18 kcal/mol
O 0.007 -1.365 -1.591
C -0.898 -1.049 -0.857
C -0.941 -1.394 0.602
S -0.716 0.137 1.564
S 1.260 0.534 1.336
C 1.350 1.512 -0.167
Br 0.421 3.211 -0.080
H -1.734 -0.424 -1.217
H -1.932 -1.752 0.884
H -0.177 -2.121 0.861
H 0.954 0.977 -1.021
H 2.405 1.732 -0.313

12
O=CCSSCBr conformer 3, 0.33 kcal/mol
O -3.089 1.636 0.262
C -2.172 0.904 -0.015
C -0.790 1.056 0.563
S -0.247 -0.499 1.336
S 0.222 -1.672 -0.255
C 1.976 -1.384 -0.454
Br 2.447 0.333 -1.248
H -2.304 0.058 -0.711
H -0.803 1.807 1.352
H -0.071 1.337 -0.204
H 2.349 -2.150 -1.128
H 2.482 -1.424 0.503

12
O=CCSSCBr conformer 4, 0.65 kcal/mol
O 0.895 -2.466 0.503
C 0.245 -1.763 1.234
C 0.484 -0.286 1.382
S -1.022 0.645 0.974
S -1.387 0.077 -0.940
C -0.282 1.125 -1.884
Br -0.733 3.012 -1.857
H -0.592 -2.166 1.829
H 1.326 0.028 0.772
H 0.675 -0.042 2.430
H -0.350 0.792 -2.916
H 0.739 1.045 -1.527

## C#C[C@@H]1CCN([N+](=O)[O-])C(=O)C1

| conformer | shape | relative energy (kcal/mol) |
| --- | --- | --- |
| 1 | C5-N6-N7-O8 13° | 0.00 |
| 2 | C5-N6-N7-O8 164° | 2.96 |
| 3 | C5-N6-N7-O8 14° | 3.73 |

## CCOB(O)[C@@H]([C@@H](CCl)c1nnn[nH]1)[C@](C)(CO)CCN

| conformer | shape | relative energy (kcal/mol) |
| --- | --- | --- |
| 1 | C1-C2-O3-B4 -80°; C2-O3-B4-O5 -1°; O3-B4-O5-H27 4°; O3-B4-C6-C7 123°; B4-C6-C7-C8 -46°; hydrogen bond N14-H···O5 2.02 Å | 0.00 |
| 2 | C1-C2-O3-B4 -134°; C2-O3-B4-O5 174°; O3-B4-O5-H27 2°; O3-B4-C6-C7 115°; B4-C6-C7-C8 -45°; hydrogen bond N14-H···O5 2.04 Å | 0.86 |
| 3 | C1-C2-O3-B4 -88°; C2-O3-B4-O5 -3°; O3-B4-O5-H27 178°; O3-B4-C6-C7 -52°; B4-C6-C7-C8 81° | 2.44 |
| 4 | C1-C2-O3-B4 -85°; C2-O3-B4-O5 -2°; O3-B4-O5-H27 7°; O3-B4-C6-C7 -104°; B4-C6-C7-C8 -66° | 4.87 |
| 5 | C1-C2-O3-B4 -74°; C2-O3-B4-O5 85°; O3-B4-O5-H27 14°; O3-B4-C6-C7 126°; B4-C6-C7-C8 -177° | 9.28 |

## C[Si](C)(C)c1ccc2c(c1)NCC2

| conformer | shape | relative energy (kcal/mol) |
| --- | --- | --- |
| 1 | C1-Si2-C5-C6 3° | 0.00 |
| 2 | C1-Si2-C5-C6 179° | 0.03 |

## O=[N+]([O-])c1ccc(COO)cc1

| conformer | shape | relative energy (kcal/mol) |
| --- | --- | --- |
| 1 | O1-N2-C4-C5 1°; C6-C7-C8-O9 69°; C7-C8-O9-O10 69°; C8-O9-O10-H17 -105° | 0.00 |
| 2 | O1-N2-C4-C5 179°; C6-C7-C8-O9 159°; C7-C8-O9-O10 -66°; C8-O9-O10-H17 -120° | 0.21 |
| 3 | O1-N2-C4-C5 -178°; C6-C7-C8-O9 -96°; C7-C8-O9-O10 -176°; C8-O9-O10-H17 -122° | 0.93 |

19
O=[N+]([O-])c1ccc(COO)cc1 conformer 1, 0.00 kcal/mol
O 3.751 -0.724 -1.267
N 3.070 -1.173 -0.357
O 3.404 -2.090 0.378
C 1.752 -0.564 -0.131
C 1.345 0.471 -0.960
C 0.103 1.046 -0.733
C -0.714 0.592 0.304
C -2.066 1.213 0.517
O -2.979 0.898 -0.523
O -3.272 -0.515 -0.388
C -0.276 -0.454 1.113
C 0.965 -1.042 0.903
H 1.995 0.811 -1.750
H -0.237 1.855 -1.365
H -2.488 0.914 1.477
H -2.007 2.301 0.475
H -2.759 -0.875 -1.121
H -0.913 -0.813 1.909
H 1.324 -1.852 1.519

19
O=[N+]([O-])c1ccc(COO)cc1 conformer 2, 0.21 kcal/mol
O -0.014 -4.019 0.638
N 0.756 -3.149 1.018
O 1.776 -3.353 1.660
C 0.431 -1.758 0.682
C 1.275 -0.751 1.122
C 0.962 0.560 0.795
C -0.178 0.855 0.050
C -0.515 2.292 -0.248
O -1.381 2.454 -1.350
O -0.630 2.014 -2.516
C -1.006 -0.178 -0.381
C -0.705 -1.496 -0.068
H 2.152 -1.002 1.697
H 1.615 1.360 1.119
H -1.081 2.728 0.578
H 0.397 2.875 -0.394
H -0.646 2.828 -3.032
H -1.877 0.054 -0.975
H -1.328 -2.314 -0.394

19
O=[N+]([O-])c1ccc(COO)cc1 conformer 3, 0.93 kcal/mol
O -1.753 -3.514 1.533
N -1.911 -2.898 0.490
O -2.640 -3.250 -0.426
C -1.171 -1.639 0.324
C -1.367 -0.899 -0.830
C -0.666 0.291 -0.975
C 0.209 0.726 0.017
C 0.990 1.993 -0.159
O 2.260 1.593 -0.663
O 3.042 2.815 -0.739
C 0.387 -0.046 1.165
C -0.305 -1.237 1.330
H -2.050 -1.254 -1.585
H -0.801 0.887 -1.868
H 1.130 2.509 0.791
H 0.505 2.667 -0.866
H 3.255 2.816 -1.679
H 1.072 0.289 1.931
H -0.187 -1.849 2.210

## CCOc1nncn1C(C)(C)CNO

| conformer | shape | relative energy (kcal/mol) |
| --- | --- | --- |
| 1 | C1-C2-O3-C4 180°; C2-O3-C4-N5 -1°; C7-N8-C9-C10 4°; N8-C9-C12-N13 54°; C9-C12-N13-O14 69° | 0.00 |
| 2 | C1-C2-O3-C4 79°; C2-O3-C4-N5 4°; C7-N8-C9-C10 4°; N8-C9-C12-N13 53°; C9-C12-N13-O14 69° | 0.14 |
| 3 | C1-C2-O3-C4 -79°; C2-O3-C4-N5 -4°; C7-N8-C9-C10 3°; N8-C9-C12-N13 52°; C9-C12-N13-O14 68° | 0.19 |
| 4 | C1-C2-O3-C4 179°; C2-O3-C4-N5 1°; C7-N8-C9-C10 -122°; N8-C9-C12-N13 -176°; C9-C12-N13-O14 94° | 0.76 |
| 5 | C1-C2-O3-C4 179°; C2-O3-C4-N5 0°; C7-N8-C9-C10 1°; N8-C9-C12-N13 -177°; C9-C12-N13-O14 95° | 0.94 |